Heats of reaction (computed, isolated molecules, 298.15 K, machine-learned potential, ±0.7 kcal/mol)

reaction: reaction enthalpy (kcal/mol)
- O=C(O)CCc1ccco1 + chlorine (ClCl) ⇌ O=C(O)C(Cl)Cc1ccco1 + hydrogen chloride (Cl): -25.8
- O=C(O)CCc1ccco1 ⇌ 2-ethylfuran (CCc1ccco1) + carbon dioxide (O=C=O): -6.6
- O=C(O)CCc1ccco1 + chlorine (ClCl) ⇌ O=C(O)CCc1occc1Cl + hydrogen chloride (Cl): -26.7
- O=C(O)CCc1ccco1 + methylamine (CN) ⇌ CNC(=O)CCc1ccco1 + water (O): -7.1
- O=C(O)CCc1ccco1 + methane (C) ⇌ acetic acid (CC(=O)O) + 2-ethylfuran (CCc1ccco1): 2.5
- O=C(O)CCc1ccco1 + chlorine (ClCl) ⇌ O=C(O)CCc1cc(Cl)co1 + hydrogen chloride (Cl): -26.3
- O=C(O)CCc1ccco1 + nitric acid (O[N+](=O)[O-]) ⇌ O=C(O)CCc1ccc([N+](=O)[O-])o1 + water (O): -26.5
- O=C(O)CCc1ccco1 + nitric acid (O[N+](=O)[O-]) ⇌ O=C(O)CCc1occc1[N+](=O)[O-] + water (O): -28.5